## Reaction enthalpies from bond strengths, computed (gas phase, 298.15 K, bond dissociation enthalpies in kcal/mol, machine-learned potential, ±0.5 kcal/mol)

CCOC1CCNN1 + F → FC1CCNN1 + CCO
Broken: C-O in CCOC1CCNN1 86.4, F-H in F 136.3
Formed: C-F in FC1CCNN1 113.8, O-H in CCO 104.8
ΔH = 222.7 - 218.6 = 4.1 kcal/mol